## Calculated reaction energies (isolated molecules, 298.15 K, ±2 kJ/mol)

{"reaction": "CC(Cl)CO ⇌ CC=CO + Cl", "type": "loss of hydrogen chloride", "reaction_enthalpy_kj_per_mol": 58, "delta_g_kj_per_mol": 10, "log10_k": -1.8}
{"reaction": "NCCC(=O)CS + ClCl ⇌ NCC(Cl)C(=O)CS + Cl", "type": "chlorination of a saturated carbon", "reaction_enthalpy_kj_per_mol": -115, "delta_g_kj_per_mol": -112, "log10_k": 19.7}
{"reaction": "NCC1CCC(CO)C1 ⇌ C=C1CCC(CN)C1 + O", "type": "loss of water", "reaction_enthalpy_kj_per_mol": 26, "delta_g_kj_per_mol": -22, "log10_k": 3.8}
{"reaction": "CS(=O)(=O)CN=CCF + C ⇌ C=NCS(C)(=O)=O + CCF", "type": "exchange of groups with methane", "reaction_enthalpy_kj_per_mol": 19, "delta_g_kj_per_mol": 12, "log10_k": -2.0}
{"reaction": "Cc1c[nH]cc1CN + ClCl ⇌ Cc1c[nH]cc1C(N)Cl + Cl", "type": "chlorination of a saturated carbon", "reaction_enthalpy_kj_per_mol": -149, "delta_g_kj_per_mol": -145, "log10_k": 25.4}
{"reaction": "FC(F)(F)c1cnsc1 + ClCl ⇌ FC(F)(F)c1cnsc1Cl + Cl", "type": "chlorination of the aromatic ring", "reaction_enthalpy_kj_per_mol": -97, "delta_g_kj_per_mol": -94, "log10_k": 16.5}
{"reaction": "C#CC(O)CC(F)F ⇌ C#CC=CC(F)F + O", "type": "loss of water", "reaction_enthalpy_kj_per_mol": 37, "delta_g_kj_per_mol": -9, "log10_k": 1.6}
{"reaction": "CC(N=[N+]=[N-])N(C)C + C#C ⇌ CC(N(C)C)n1ccnn1", "type": "addition of acetylene to the azide", "reaction_enthalpy_kj_per_mol": -273, "delta_g_kj_per_mol": -218, "log10_k": 38.3}
{"reaction": "CC#CC=C(C)O + Br ⇌ CC#CCC(C)(O)Br", "type": "addition of hydrogen bromide to the C=C bond", "reaction_enthalpy_kj_per_mol": -45, "delta_g_kj_per_mol": 1, "log10_k": -0.2}
{"reaction": "N#CCC(=O)C(=O)C#N + CN ⇌ CN=C(CC#N)C(=O)C#N + O", "type": "imine formation with methylamine", "reaction_enthalpy_kj_per_mol": -39, "delta_g_kj_per_mol": -32, "log10_k": 5.7}
{"reaction": "SC=CCCl + BrBr ⇌ SC(Br)C(Br)CCl", "type": "addition of bromine to the C=C bond", "reaction_enthalpy_kj_per_mol": -109, "delta_g_kj_per_mol": -59, "log10_k": 10.3}
{"reaction": "N#CC=CC=O + O ⇌ N#CCC(O)C=O", "type": "addition of water to the C=C bond", "reaction_enthalpy_kj_per_mol": -43, "delta_g_kj_per_mol": 5, "log10_k": -0.8}